Calculated conformers (gas phase, atoms numbered as in the SMILES, hydrogens last, machine-learned potential, ±0.1 kcal/mol):

**C=C(/C=C/Br)C1CC1**

conformer,shape,ΔE (kcal/mol)
1,C1-C2-C3-C4 -176°; C1-C2-C6-C7 28°,0.00
2,C1-C2-C3-C4 39°; C1-C2-C6-C7 23°,2.64
3,C1-C2-C3-C4 40°; C1-C2-C6-C7 -95°,3.08

**C=C(/C=C\Br)C1CC1**

conformer,shape,ΔE (kcal/mol)
1,C1-C2-C3-C4 179°; C1-C2-C6-C7 24°,0.00
2,C1-C2-C3-C4 43°; C1-C2-C6-C7 23°,0.75

**C=C(/C=C/Br)COC**

conformer,shape,ΔE (kcal/mol)
1,C1-C2-C3-C4 -177°; C1-C2-C6-O7 125°; C2-C6-O7-C8 -65°,0.00
2,C1-C2-C3-C4 180°; C1-C2-C6-O7 0°; C2-C6-O7-C8 180°,0.73
3,C1-C2-C3-C4 -178°; C1-C2-C6-O7 119°; C2-C6-O7-C8 179°,0.94
4,C1-C2-C3-C4 178°; C1-C2-C6-O7 9°; C2-C6-O7-C8 83°,1.33
5,C1-C2-C3-C4 36°; C1-C2-C6-O7 -130°; C2-C6-O7-C8 67°,2.53

**C=C(/C=C\Br)COC**

conformer,shape,ΔE (kcal/mol)
1,C1-C2-C3-C4 180°; C1-C2-C6-O7 0°; C2-C6-O7-C8 -180°,0.00
2,C1-C2-C3-C4 43°; C1-C2-C6-O7 -130°; C2-C6-O7-C8 64°,0.38
3,C1-C2-C3-C4 35°; C1-C2-C6-O7 121°; C2-C6-O7-C8 -69°,0.69
4,C1-C2-C3-C4 -170°; C1-C2-C6-O7 -115°; C2-C6-O7-C8 -175°,0.84
5,C1-C2-C3-C4 41°; C1-C2-C6-O7 124°; C2-C6-O7-C8 176°,1.18

**C=C(/C=C\Br)Oc1ccccc1**

conformer,shape,ΔE (kcal/mol)
1,C1-C2-C3-C4 41°; C1-C2-O6-C7 -127°; C2-O6-C7-C8 27°,0.00
2,C1-C2-C3-C4 179°; C1-C2-O6-C7 5°; C2-O6-C7-C8 -101°,0.20
3,C1-C2-C3-C4 29°; C1-C2-O6-C7 -2°; C2-O6-C7-C8 -88°,0.29

**C=C(/C=C/Br)S(C)(=O)=O**

conformer,shape,ΔE (kcal/mol)
1,C1-C2-C3-C4 -168°; C1-C2-S6-C7 -110°,0.00
2,C1-C2-C3-C4 42°; C1-C2-S6-C7 -112°,0.98
3,C1-C2-C3-C4 31°; C1-C2-S6-C7 105°,2.61
4,C1-C2-C3-C4 -180°; C1-C2-S6-C7 1°,3.11